# Molecules in contact (calculated, gas phase, best geometry found, against the relaxed molecules far apart, machine-learned potential, ±0.004 eV)

pair	binding energy (eV)	closest contact
COC(=O)OC (dimethyl carbonate) with CC=O (acetaldehyde)	0.201	O···H 2.58 Å
CN(C)C[SiH3] with F (hydrogen fluoride)	0.600	N···H 1.62 Å
c1ccoc1 (furan) with Nc1ccccc1 (aniline)	0.176	O···H 2.23 Å
CC[C@@H]1CO1 with CO (methanol)	0.306	O···H 1.89 Å
CCCC=O with CBr (bromomethane)	0.194	O···H 2.31 Å
[C-]#N (cyanide) with NO (hydroxylamine)	0.800	N···H 1.77 Å
CCCCBr with C=C (ethylene)	0.115	H···H 2.48 Å
C#CC/C=C/N with C#N (hydrogen cyanide)	0.247	C···H 2.62 Å
CSCC#CN with S (hydrogen sulfide)	0.242	H···H 2.63 Å
O=C(Cl)CS with CCO (ethanol)	0.262	O···H 2.11 Å
BrC1=NNCC1 with CCl (chloromethane)	0.214	N···H 2.45 Å
CS/C=C/Br with NC=O (formamide)	0.257	H···O 2.19 Å